Conformers of CC(C)(Cc1c(F)noc1[N+](=O)[O-])CS(N)(=O)=O, computed (gas phase, atoms numbered as in the SMILES, hydrogens last, from a machine-learned potential, ±0.1 kcal/mol)

conformer: shape | ΔE (kcal/mol)
1: C1-C2-C4-C5 52°; C2-C4-C5-C6 -87°; O9-C10-N11-O12 2°; C1-C2-C14-S15 -32°; C2-C14-S15-N16 -172° | 0.00
2: C1-C2-C4-C5 -54°; C2-C4-C5-C6 -85°; O9-C10-N11-O12 -177°; C1-C2-C14-S15 -166°; C2-C14-S15-N16 -166° | 0.14
3: C1-C2-C4-C5 -63°; C2-C4-C5-C6 -87°; O9-C10-N11-O12 4°; C1-C2-C14-S15 168°; C2-C14-S15-N16 172° | 0.24
4: C1-C2-C4-C5 59°; C2-C4-C5-C6 -86°; O9-C10-N11-O12 -177°; C1-C2-C14-S15 61°; C2-C14-S15-N16 -179° | 0.65
5: C1-C2-C4-C5 -174°; C2-C4-C5-C6 -86°; O9-C10-N11-O12 3°; C1-C2-C14-S15 -50°; C2-C14-S15-N16 80° | 1.05